Computed electron affinities of radicals (gas phase, 298.15 K, from a machine-learned potential, ±0.02 eV)

radical,anion,electron affinity (eV)
[CH2]C(=O)NC1CCCC1C1CC1,[CH2-]C(=O)NC1CCCC1C1CC1,1.631
CC(=O)[N]C1CCCC1C1CC1,CC(=O)[N-]C1CCCC1C1CC1,2.737
[CH2]C(=O)NC1CCCC1C=O,[CH2-]C(=O)NC1CCCC1C=O,1.888
CC(=O)[N]C1CCCC1C=O,CC(=O)[N-]C1CCCC1C=O,3.084
CC(=O)NC1CCC[C]1C=O,CC(=O)NC1CCC[C-]1C=O,2.193
[CH2]C(=O)NC1CCCC1CO,[CH2-]C(=O)NC1CCCC1CO,1.959
CC(=O)[N]C1CCCC1CO,CC(=O)[N-]C1CCCC1CO,3.108
[CH2]C(=O)NC1CCCC1Cc1ccccc1,[CH2-]C(=O)NC1CCCC1Cc1ccccc1,1.662
CC(=O)[N]C1CCCC1Cc1ccccc1,CC(=O)[N-]C1CCCC1Cc1ccccc1,2.778
[CH2]C(=O)NC1CCCC1O,[CH2-]C(=O)NC1CCCC1O,1.979
CC(=O)[N]C1CCCC1O,CC(=O)[N-]C1CCCC1O,3.035
CC(=O)NC1CCCC1[O],CC(=O)NC1CCCC1[O-],2.761
[CH2]C(=O)NC1CCCC1S(C)(=O)=O,[CH2-]C(=O)NC1CCCC1S(C)(=O)=O,2.137
CC(=O)[N]C1CCCC1S(C)(=O)=O,CC(=O)[N-]C1CCCC1S(C)(=O)=O,3.337
CC(=O)NC1CCC[C]1S(C)(=O)=O,CC(=O)NC1CCC[C-]1S(C)(=O)=O,2.192
[CH2]S(=O)(=O)C1CCCC1NC(C)=O,[CH2-]S(=O)(=O)C1CCCC1NC(C)=O,2.550
[CH2]C(=O)OC1CCCC1Br,[CH2-]C(=O)OC1CCCC1Br,2.072
[CH2]C(=O)OC1CCCC1C,[CH2-]C(=O)OC1CCCC1C,1.789